Relaxed molecules: computed positions (Å); atoms in the order of the SMILES, hydrogens last

**C=C/C=N/N(C)C**

Double bonds: C1=C2, C3=N4

C3=N4 E: C2 and N5 on opposite sides

{"atoms": ["C", "C", "C", "N", "N", "C", "C", "H", "H", "H", "H", "H", "H", "H", "H", "H", "H"],
 "positions": [[0.17, -0.73, 3.33], [0.48, -1.02, 2.06], [0.18, -0.14, 0.95], [0.54, -0.49, -0.24], [0.33, 0.35, -1.29], [-0.61, 1.43, -1.14], [0.21, -0.4, -2.53], [-0.33, 0.2, 3.58], [0.4, -1.41, 4.14], [0.98, -1.95, 1.81], [-0.32, 0.8, 1.17], [-0.72, 1.93, -2.1], [-1.6, 1.07, -0.82], [-0.26, 2.16, -0.41], [0.98, -1.16, -2.54], [-0.77, -0.88, -2.62], [0.35, 0.28, -3.37]]}

**CC(=O)CC#CCC(C)C**

Double bond: C2=O3
Triple bond: C5#C6

{"atoms": ["C", "C", "O", "C", "C", "C", "C", "C", "C", "C", "H", "H", "H", "H", "H", "H", "H", "H", "H", "H", "H", "H", "H", "H"],
 "positions": [[1.34, -2.58, -0.73], [0.49, -3.39, 0.21], [0.87, -4.41, 0.72], [-0.93, -2.89, 0.48], [-1.05, -1.44, 0.56], [-1.12, -0.23, 0.63], [-1.16, 1.23, 0.73], [0.14, 1.89, 0.25], [0.08, 3.39, 0.52], [0.39, 1.61, -1.22], [1.59, -1.63, -0.26], [0.78, -2.34, -1.64], [2.24, -3.13, -0.97], [-1.28, -3.37, 1.39], [-1.55, -3.26, -0.34], [-1.99, 1.61, 0.13], [-1.35, 1.51, 1.76], [0.96, 1.46, 0.83], [1.0, 3.88, 0.21], [-0.74, 3.84, -0.04], [-0.07, 3.59, 1.58], [0.43, 0.54, -1.43], [1.33, 2.06, -1.55], [-0.41, 2.04, -1.83]]}

**CN(C)C[C@H](N)C#N**

Triple bond: C7#N8

C5 [C@H]: H17, N6, C7 anticlockwise seen from C4

{"atoms": ["C", "N", "C", "C", "C", "N", "C", "N", "H", "H", "H", "H", "H", "H", "H", "H", "H", "H", "H"],
 "positions": [[1.15, 1.69, 0.55], [0.61, 0.48, -0.05], [1.0, 0.39, -1.45], [-0.83, 0.4, 0.12], [-1.29, -1.02, 0.47], [-0.6, -1.44, 1.67], [-1.1, -1.95, -0.67], [-0.95, -2.7, -1.53], [2.24, 1.69, 0.43], [0.92, 1.71, 1.61], [0.76, 2.6, 0.08], [2.09, 0.37, -1.53], [0.61, -0.52, -1.9], [0.63, 1.25, -2.03], [-1.12, 1.02, 0.97], [-1.37, 0.76, -0.77], [-2.36, -0.99, 0.66], [-0.79, -2.41, 1.89], [0.4, -1.34, 1.5]]}

**CN(C)c1ccncn1**

Aromatic bonds: C4:C5, C4:N9, C5:C6, C6:N7, N7:C8, C8:N9

{"atoms": ["C", "N", "C", "C", "C", "C", "N", "C", "N", "H", "H", "H", "H", "H", "H", "H", "H", "H"],
 "positions": [[1.78, -0.43, 1.05], [0.48, -0.8, 0.53], [0.26, -2.2, 0.21], [-0.29, 0.15, -0.06], [0.01, 1.52, 0.01], [-0.87, 2.39, -0.6], [-1.97, 1.99, -1.26], [-2.15, 0.67, -1.28], [-1.38, -0.27, -0.73], [2.22, -1.29, 1.54], [1.68, 0.36, 1.8], [2.46, -0.08, 0.27], [0.7, -2.47, -0.76], [0.72, -2.8, 0.99], [-0.8, -2.4, 0.17], [0.88, 1.9, 0.51], [-0.69, 3.45, -0.58], [-3.02, 0.31, -1.8]]}

**OCc1cc(-c2cccs2)no1**

Aromatic bonds: C3:C4, C3:O12, C4:C5, C5:N11, C6:C7, C6:S10, C7:C8, C8:C9, C9:S10, N11:O12

{"atoms": ["O", "C", "C", "C", "C", "C", "C", "C", "C", "S", "N", "O", "H", "H", "H", "H", "H", "H", "H"],
 "positions": [[-1.54, 2.61, -2.74], [-2.37, 2.02, -1.76], [-1.61, 1.07, -0.9], [-0.29, 0.87, -0.69], [-0.26, -0.19, 0.27], [0.91, -0.83, 0.86], [0.93, -1.93, 1.68], [2.25, -2.27, 2.09], [3.19, -1.43, 1.57], [2.49, -0.22, 0.59], [-1.47, -0.57, 0.6], [-2.33, 0.23, -0.14], [-1.26, 1.92, -3.35], [-3.23, 1.5, -2.19], [-2.75, 2.84, -1.15], [0.54, 1.39, -1.15], [0.04, -2.46, 1.97], [2.49, -3.1, 2.73], [4.26, -1.45, 1.71]]}

**CC(=O)OC/N=C\[SiH3]**

Double bonds: C2=O3, N6=C7

N6=C7 Z: C5 and Si8 on the same side

{"atoms": ["C", "C", "O", "O", "C", "N", "C", "Si", "H", "H", "H", "H", "H", "H", "H", "H", "H"],
 "positions": [[-1.14, 1.53, 1.55], [0.16, 0.79, 1.58], [0.94, 0.77, 2.49], [0.38, 0.13, 0.42], [1.61, -0.61, 0.34], [1.71, -1.35, -0.87], [0.77, -1.38, -1.73], [-0.95, -0.58, -1.78], [-1.12, 2.26, 0.75], [-1.95, 0.83, 1.34], [-1.3, 2.02, 2.5], [1.67, -1.29, 1.19], [2.44, 0.09, 0.4], [1.01, -2.0, -2.6], [-0.9, 0.89, -1.87], [-1.53, -1.08, -3.05], [-1.82, -1.01, -0.68]]}

**CC(=O)O[C@H]1C(=O)NC(=O)[C@H]1CCl**

Double bonds: C2=O3, C6=O7, C9=O10

{"atoms": ["C", "C", "O", "O", "C", "C", "O", "N", "C", "O", "C", "C", "Cl", "H", "H", "H", "H", "H", "H", "H", "H"],
 "positions": [[-2.83, -1.17, 1.12], [-1.94, -0.08, 0.6], [-2.28, 0.88, -0.04], [-0.65, -0.32, 0.94], [0.25, 0.69, 0.52], [1.56, 0.51, 1.29], [1.7, 0.24, 2.45], [2.57, 0.8, 0.39], [2.16, 0.9, -0.93], [2.87, 1.11, -1.87], [0.65, 0.68, -0.96], [0.34, -0.59, -1.72], [1.17, -2.01, -1.03], [-2.51, -2.12, 0.7], [-3.86, -0.96, 0.85], [-2.73, -1.24, 2.2], [-0.15, 1.67, 0.78], [3.54, 0.81, 0.65], [0.18, 1.5, -1.5], [0.69, -0.49, -2.74], [-0.73, -0.8, -1.71]]}

**C#CCSCc1ccc(F)cc1**

Triple bond: C1#C2
Aromatic bonds: C6:C7, C6:C12, C7:C8, C8:C9, C9:C11, C11:C12

{"atoms": ["C", "C", "C", "S", "C", "C", "C", "C", "C", "F", "C", "C", "H", "H", "H", "H", "H", "H", "H", "H", "H"],
 "positions": [[0.42, -3.38, 1.39], [0.31, -2.87, 0.3], [0.14, -2.22, -0.99], [-1.55, -1.65, -1.29], [-1.7, -0.49, 0.09], [-0.68, 0.62, 0.06], [0.37, 0.63, 0.97], [1.34, 1.64, 0.93], [1.22, 2.62, -0.03], [2.15, 3.59, -0.08], [0.19, 2.63, -0.95], [-0.76, 1.62, -0.9], [0.53, -3.84, 2.34], [0.83, -1.38, -1.08], [0.36, -2.92, -1.8], [-1.64, -1.05, 1.03], [-2.71, -0.09, 0.0], [0.44, -0.15, 1.71], [2.16, 1.66, 1.63], [0.14, 3.42, -1.69], [-1.56, 1.61, -1.63]]}